## Acidities, computed (gas phase, 298.15 K, from a machine-learned potential, ±0.02 eV)

### CSCC(=O)Nc1cccc(N(C)C)c1

ion formed: atom, deprotonation enthalpy (eV)
- CSCC(=O)[N-]c1cccc(N(C)C)c1: N, 15.119
- CS[CH-]C(=O)Nc1cccc(N(C)C)c1: C, 15.435

### O=C(C=CC(O)C1CO1)c1ccncc1

- O=C(C=CC([O-])C1CO1)c1ccncc1: O, 15.383

### OCC1CC1CCl

- [O-]CC1CC1CCl: O, 15.935

### CC(=O)CC(C)S

- CC(=O)CC(C)[S-]: S, 15.028
- CC(=O)[CH-]C(C)S: C, 15.476
- [CH2-]C(=O)CC(C)S: C, 15.695